## Deprotonation enthalpies (calculated, isolated molecules, 298.15 K, ±0.5 kcal/mol)

### N#Cc1ccoc1CO

ion formed	atom	deprotonation enthalpy (kcal/mol)
N#Cc1ccoc1C[O-]	O	361.8

### N#Cc1oc(C2CC2)cc1O

ion formed	atom	deprotonation enthalpy (kcal/mol)
N#Cc1oc(C2CC2)cc1[O-]	O	334.8

### NC(=O)c1cc(C(F)(F)F)c(Cl)o1

ion formed	atom	deprotonation enthalpy (kcal/mol)
[NH-]C(=O)c1cc(C(F)(F)F)c(Cl)o1	N	346.1

### NC(=O)c1cc(C2CC2)c(-c2ccccc2)o1

ion formed	atom	deprotonation enthalpy (kcal/mol)
[NH-]C(=O)c1cc(C2CC2)c(-c2ccccc2)o1	N	354.5